# Conformers of CC(=O)Nc1cccc2cc(N)[nH]c12, computed (isolated molecules, atoms numbered as in the SMILES, hydrogens last, ±0.4 kJ/mol)

conformer	shape	ΔE (kJ/mol)
1	C1-C2-N4-C5 177°; C2-N4-C5-C6 -154°; C10-C11-N12-H23 145°; hydrogen bond N13-H···O3 1.87 Å	0.0
2	C1-C2-N4-C5 -3°; C2-N4-C5-C6 -96°; C10-C11-N12-H23 -5°	17.4
3	C1-C2-N4-C5 -174°; C2-N4-C5-C6 21°; C10-C11-N12-H23 125°	22.2